**Bond lengths and angles, computed (isolated molecules, atoms numbered as in the SMILES, hydrogens last)**

**CC[C@H](OC(=O)c1ccoc1)C(C)=O**

bond	length (Å)
C1-C2	1.521
C2-C3	1.519
C3-O4	1.436
O4-C5	1.348
C5=O6	1.206
C5-C7	1.463
C7:C8	1.433
C8:C9	1.351
C9:O10	1.366
O10:C11	1.348
C3-C12	1.525
C12-C13	1.503
C12=O14	1.209
C11:C7	1.360

angle	value (degrees)
C1-C2-C3	112.6
C2-C3-O4	106.9
C2-C3-C12	109.8
O4-C3-C12	112.5
C3-O4-C5	115.3
O4-C5-O6	123.6
O4-C5-C7	111.8
O6-C5-C7	124.6
C5-C7-C8	126.0
C5-C7-C11	127.7
C8-C7-C11	106.3
C7-C8-C9	105.7
C8-C9-O10	110.7
C9-O10-C11	106.9

**CC[C@H](O[C@H](C(=O)c1ncns1)c1nnns1)SC(C)C**

bond	length (Å)
C1-C2	1.522
C2-C3	1.515
C3-O4	1.424
O4-C5	1.398
C5-C6	1.533
C6=O7	1.207
C6-C8	1.483
C8:N9	1.312
N9:C10	1.360
C10:N11	1.317
N11:S12	1.640
C5-C13	1.497
C13:N14	1.307
N14:N15	1.359
N15:N16	1.277
N16:S17	1.677
C3-S18	1.823
S18-C19	1.826
C19-C20	1.521
C19-C21	1.522
S12:C8	1.706
S17:C13	1.695

angle	value (degrees)
C1-C2-C3	112.5
C2-C3-O4	106.3
C2-C3-S18	112.2
O4-C3-S18	110.4
C3-O4-C5	115.4
O4-C5-C6	112.6
O4-C5-C13	106.2
C6-C5-C13	110.0
C5-C6-O7	122.5
C5-C6-C8	115.9
O7-C6-C8	121.5
C6-C8-N9	124.0
C6-C8-S12	123.5
N9-C8-S12	112.5

**CC[C@H](OC)C1(N)CCCC1**

bond	length (Å)
C1-C2	1.522
C2-C3	1.519
C3-O4	1.429
O4-C5	1.410
C3-C6	1.533
C6-N7	1.464
C6-C8	1.532
C8-C9	1.534
C9-C10	1.546
C10-C11	1.537
C11-C6	1.529

angle	value (degrees)
C1-C2-C3	112.1
C2-C3-O4	108.1
C2-C3-C6	114.4
O4-C3-C6	108.6
C3-O4-C5	114.2
C3-C6-N7	113.1
C3-C6-C8	111.9
C3-C6-C11	113.4
N7-C6-C8	107.6
N7-C6-C11	108.6
C8-C6-C11	101.6
C6-C8-C9	104.7
C8-C9-C10	105.4
C9-C10-C11	105.7